**Bond lengths and angles (calculated, isolated molecules, atoms numbered as in the SMILES, hydrogens last)**

NC(=O)[C@@]1(CCO)SC[C@H](Cl)C[C@H]1Nc1c[nH]c(CO)c1:

| bond | length (Å) |
| --- | --- |
| N1-C2 | 1.349 |
| C2=O3 | 1.222 |
| C2-C4 | 1.535 |
| C4-C5 | 1.546 |
| C5-C6 | 1.525 |
| C6-O7 | 1.421 |
| C4-S8 | 1.827 |
| S8-C9 | 1.804 |
| C9-C10 | 1.518 |
| C10-Cl11 | 1.798 |
| C10-C12 | 1.518 |
| C12-C13 | 1.534 |
| C13-N14 | 1.451 |
| N14-C15 | 1.402 |
| C15:C16 | 1.378 |
| C16:N17 | 1.380 |
| N17:C18 | 1.363 |
| C18-C19 | 1.487 |
| C19-O20 | 1.426 |
| C18:C21 | 1.376 |
| C13-C4 | 1.542 |
| C21:C15 | 1.424 |

| angle | value (degrees) |
| --- | --- |
| N1-C2-O3 | 122.3 |
| N1-C2-C4 | 116.3 |
| O3-C2-C4 | 121.3 |
| C2-C4-C5 | 109.2 |
| C2-C4-S8 | 112.0 |
| C2-C4-C13 | 111.6 |
| C5-C4-S8 | 104.2 |
| C5-C4-C13 | 111.8 |
| S8-C4-C13 | 107.7 |
| C4-C5-C6 | 116.5 |
| C5-C6-O7 | 110.1 |
| C4-S8-C9 | 99.9 |
| S8-C9-C10 | 113.5 |
| C9-C10-Cl11 | 110.3 |

C#CCc1cnc(B(O)O)[nH]1:

| bond | length (Å) |
| --- | --- |
| C1#C2 | 1.205 |
| C2-C3 | 1.463 |
| C3-C4 | 1.497 |
| C4:C5 | 1.373 |
| C5:N6 | 1.369 |
| N6:C7 | 1.327 |
| C7-B8 | 1.551 |
| B8-O9 | 1.356 |
| B8-O10 | 1.361 |
| C7:N11 | 1.363 |
| N11:C4 | 1.365 |

| angle | value (degrees) |
| --- | --- |
| C1-C2-C3 | 177.7 |
| C2-C3-C4 | 112.3 |
| C3-C4-C5 | 131.9 |
| C3-C4-N11 | 122.9 |
| C5-C4-N11 | 105.2 |
| C4-C5-N6 | 110.4 |
| C5-N6-C7 | 106.0 |
| N6-C7-B8 | 123.1 |
| N6-C7-N11 | 110.2 |
| B8-C7-N11 | 126.7 |
| C7-B8-O9 | 119.5 |
| C7-B8-O10 | 119.2 |
| O9-B8-O10 | 121.4 |
| C7-N11-C4 | 108.3 |

c1nc2c3c(oc2nc1O[C@@H]1CCCNCN1)CCCO3:

| bond | length (Å) |
| --- | --- |
| C1:N2 | 1.323 |
| N2:C3 | 1.339 |
| C3:C4 | 1.436 |
| C4:C5 | 1.354 |
| C5:O6 | 1.387 |
| O6:C7 | 1.351 |
| C7:N8 | 1.320 |
| N8:C9 | 1.328 |
| C9-O10 | 1.338 |
| O10-C11 | 1.470 |
| C11-C12 | 1.520 |
| C12-C13 | 1.528 |
| C13-C14 | 1.531 |
| C14-N15 | 1.462 |
| N15-C16 | 1.442 |
| C16-N17 | 1.462 |
| C5-C18 | 1.479 |
| C18-C19 | 1.535 |
| C19-C20 | 1.523 |
| C20-O21 | 1.433 |
| C9:C1 | 1.416 |
| N17-C11 | 1.419 |
| C7:C3 | 1.396 |
| O21-C4 | 1.350 |

| angle | value (degrees) |
| --- | --- |
| N2-C1-C9 | 122.9 |
| C1-N2-C3 | 114.6 |
| N2-C3-C4 | 134.2 |
| N2-C3-C7 | 121.2 |
| C4-C3-C7 | 104.6 |
| C3-C4-C5 | 106.5 |
| C3-C4-O21 | 128.0 |
| C5-C4-O21 | 125.5 |
| C4-C5-O6 | 111.8 |
| C4-C5-C18 | 125.9 |
| O6-C5-C18 | 122.3 |
| C5-O6-C7 | 105.1 |
| O6-C7-N8 | 122.5 |
| O6-C7-C3 | 112.0 |